Dissociation curves, calculated (gas phase, molecules kept rigid in the shapes that they have in contact, zero with the same shapes far apart, from a machine-learned potential, ±0.1 kcal/mol)

CCC(O)O and phenol (Oc1ccccc1), O···H:

distance (Å): interaction energy (kcal/mol)
1.46: -3.5
1.66: -9.0
1.86: -10.2
2.06: -9.6
2.26: -8.3
2.56: -6.1
2.86: -4.4
3.36: -2.4
3.86: -1.3
4.86: -0.4
5.86: -0.2
7.86: 0.0

CCBCN and bromomethane (CBr), N···Br:

3.22: -2.4
3.42: -3.9
3.62: -4.2
3.82: -4.0
4.02: -3.5
4.32: -2.8
4.62: -2.1
5.12: -1.3
5.62: -0.8
6.62: -0.3
7.62: -0.2
9.62: -0.1

chloromethane (CCl) and chlorine (ClCl), Cl···Cl:

2.75: -0.8
2.95: -2.3
3.15: -2.6
3.35: -2.4
3.55: -2.1
3.85: -1.5
4.15: -1.1
4.65: -0.6
5.15: -0.3
6.15: -0.1
7.15: 0.0
9.15: 0.0

C=CCSC and pyrrole (c1cc[nH]c1), S···H:

2.10: -2.4
2.30: -5.2
2.50: -5.8
2.70: -5.5
2.90: -4.8
3.20: -3.6
3.50: -2.7
4.00: -1.6
4.50: -1.0
5.50: -0.4
6.50: -0.2
8.50: -0.1

N-methylacetamide (CNC(C)=O) and aniline (Nc1ccccc1), O···H:

1.68: -4.1
1.88: -7.5
2.08: -8.3
2.28: -7.9
2.48: -7.0
2.78: -5.5
3.08: -4.3
3.58: -2.8
4.08: -1.8
5.08: -0.8
6.08: -0.4
8.08: -0.2

N=C(O)CCO and formamide (NC=O), H···O:

1.32: -2.7
1.52: -10.9
1.72: -12.5
1.92: -11.7
2.12: -9.9
2.42: -7.3
2.72: -5.3
3.22: -3.0
3.72: -1.8
4.72: -0.7
5.72: -0.3
7.72: -0.1